Relaxed molecules: computed positions (Å); atoms in no particular order

| atom | x (Å) | y (Å) | z (Å) |
| --- | --- | --- | --- |
| H1 | -3.40 | 0.05 | -2.67 |
| H2 | -1.64 | 0.40 | -2.20 |
| C3 | 0.41 | -1.42 | 1.01 |
| C4 | 1.81 | -1.33 | 0.80 |
| C5 | -3.12 | 1.11 | -0.88 |
| C6 | -0.48 | -0.46 | 0.70 |
| H7 | -2.40 | 1.24 | 1.12 |
| H8 | 4.96 | -1.93 | 1.13 |
| C9 | 3.01 | -1.29 | 0.64 |
| H10 | 4.84 | -0.24 | 0.63 |
| C11 | -2.69 | 0.48 | -1.97 |
| C12 | -0.10 | 0.79 | 0.07 |
| C13 | -2.24 | 1.75 | 0.16 |
| H14 | -1.53 | -0.65 | 0.90 |
| H15 | -2.58 | 2.78 | 0.31 |
| C16 | 4.46 | -1.24 | 0.45 |
| H17 | 4.72 | -1.53 | -0.57 |
| H18 | -4.18 | 1.18 | -0.68 |
| N19 | -0.84 | 1.80 | -0.21 |
| H20 | 0.95 | 0.88 | -0.21 |
| H21 | 0.06 | -2.34 | 1.47 |

Bonds of each atom but hydrogen, with their lengths:
C3: C4 1.42, C6 1.35, H21 1.09
C4: C3 1.42, C9 1.21
C5: C11 1.33, C13 1.51, H18 1.08
C6: C3 1.35, C12 1.45, H14 1.09
C9: C4 1.21, C16 1.46
C11: H1 1.09, H2 1.08, C5 1.33
C12: C6 1.45, N19 1.28, H20 1.09
C13: C5 1.51, H7 1.10, H15 1.09, N19 1.45
C16: H8 1.09, C9 1.46, H10 1.08, H17 1.09
N19: C12 1.28, C13 1.45

Double bonds: C3=C6, C5=C11, C12=N19
Triple bond: C4#C9

SMILES: C=CC/N=C\C=C/C#CC

Atoms in the order of the SMILES: C11, C5, C13, N19, C12, C6, C3, C4, C9, C16


| atom | x (Å) | y (Å) | z (Å) |
| --- | --- | --- | --- |
| H1 | 1.77 | 2.94 | 1.64 |
| H2 | -1.62 | -3.67 | -1.95 |
| H3 | 1.26 | 3.40 | -0.65 |
| H4 | 0.74 | 0.27 | 1.02 |
| N5 | -0.01 | 0.48 | 0.39 |
| H6 | -0.64 | 1.84 | -1.02 |
| H7 | 1.83 | 1.78 | -1.04 |
| H8 | -0.63 | 2.47 | 0.62 |
| H9 | 3.05 | 2.38 | 0.82 |
| C10 | 1.32 | 2.38 | -0.28 |
| O11 | -1.86 | -0.24 | -0.70 |
| C12 | -0.68 | -1.83 | 0.68 |
| H13 | 0.26 | -1.87 | 1.23 |
| N14 | -1.63 | -2.95 | -1.26 |
| C15 | -0.91 | -0.46 | 0.06 |
| H16 | -2.12 | -2.07 | -1.41 |
| C17 | -0.08 | 1.84 | -0.09 |
| H18 | -1.50 | -1.99 | 1.39 |
| O19 | 0.09 | -3.93 | -0.15 |
| N20 | 2.07 | 2.24 | 0.97 |
| C21 | -0.69 | -3.00 | -0.29 |

Bonds of each atom but hydrogen, with their lengths:
N5: H4 1.00, C15 1.34, C17 1.44
C10: H3 1.09, H7 1.09, C17 1.51, N20 1.46
O11: C15 1.24
C12: H13 1.09, C15 1.52, H18 1.10, C21 1.52
N14: H2 1.00, H16 1.02, C21 1.35
C15: N5 1.34, O11 1.24, C12 1.52
C17: N5 1.44, H6 1.09, H8 1.10, C10 1.51
O19: C21 1.22
N20: H1 1.01, H9 1.00, C10 1.46
C21: C12 1.52, N14 1.35, O19 1.22

Double bonds: O11=C15, O19=C21

SMILES: NCCNC(=O)CC(N)=O

Atoms in the order of the SMILES: N20, C10, C17, N5, C15, O11, C12, C21, N14, O19


| atom | x (Å) | y (Å) | z (Å) |
| --- | --- | --- | --- |
| H1 | -0.44 | 0.26 | -1.58 |
| H2 | 4.33 | 1.35 | 3.66 |
| H3 | -3.61 | -2.28 | 0.57 |
| H4 | 1.68 | 1.37 | -1.21 |
| H5 | 2.33 | 0.57 | 2.47 |
| H6 | -4.85 | -0.88 | -2.80 |
| C7 | 5.15 | 2.37 | 1.96 |
| H8 | 3.71 | 2.51 | -1.10 |
| C9 | -4.84 | -1.96 | -2.70 |
| C10 | 4.19 | 1.60 | 2.62 |
| C11 | -1.48 | -0.82 | -0.10 |
| C12 | 3.84 | 2.25 | -0.06 |
| C13 | 3.06 | 1.16 | 1.94 |
| C14 | 6.32 | 2.82 | 2.66 |
| H15 | -2.59 | -0.87 | -1.96 |
| H16 | 0.66 | -0.03 | 1.31 |
| H17 | 5.72 | 3.29 | 0.10 |
| H18 | -5.68 | -3.40 | 0.35 |
| H19 | -1.48 | -1.16 | 0.93 |
| C20 | 2.87 | 1.48 | 0.59 |
| C21 | 0.67 | 0.31 | 0.28 |
| H22 | -6.60 | -3.44 | -1.25 |
| N23 | 7.26 | 3.18 | 3.23 |
| H24 | -3.98 | -2.33 | -3.26 |
| C25 | -0.44 | -0.07 | -0.55 |
| C26 | -3.62 | -1.96 | -0.47 |
| C27 | -5.74 | -3.11 | -0.69 |
| C28 | 4.97 | 2.69 | 0.61 |
| H29 | -5.74 | -2.36 | -3.17 |
| C30 | -2.60 | -1.21 | -0.92 |
| C31 | -4.77 | -2.37 | -1.26 |
| C32 | 1.70 | 1.05 | -0.18 |

Bonds of each atom but hydrogen, with their lengths:
C7: C10 1.40, C14 1.44, C28 1.40
C9: H6 1.08, H24 1.09, H29 1.09, C31 1.50
C10: H2 1.08, C7 1.40, C13 1.39
C11: H19 1.08, C25 1.36, C30 1.44
C12: H8 1.08, C20 1.40, C28 1.39
C13: H5 1.08, C10 1.39, C20 1.40
C14: C7 1.44, N23 1.16
C20: C12 1.40, C13 1.40, C32 1.47
C21: H16 1.08, C25 1.44, C32 1.35
N23: C14 1.16
C25: H1 1.08, C11 1.36, C21 1.44
C26: H3 1.09, C30 1.34, C31 1.45
C27: H18 1.08, H22 1.08, C31 1.35
C28: C7 1.40, C12 1.39, H17 1.09
C30: C11 1.44, H15 1.09, C26 1.34
C31: C9 1.50, C26 1.45, C27 1.35
C32: H4 1.08, C20 1.47, C21 1.35

Double bonds: C11=C25, C21=C32, C26=C30, C27=C31
Triple bond: C14#N23
Aromatic bonds: C7:C10, C7:C28, C10:C13, C12:C20, C12:C28, C13:C20

SMILES: C=C(C)/C=C/C=C/C=C/c1ccc(C#N)cc1

Atoms in the order of the SMILES: C27, C31, C9, C26, C30, C11, C25, C21, C32, C20, C13, C10, C7, C14, N23, C28, C12